Bond strengths of CC(=O)NCC=CCC(C)C (computed, isolated molecules, 298.15 K, from a machine-learned potential, ±0.02 eV)

bond	radicals formed	bond dissociation enthalpy (eV)
C-C	[CH2]C=CCNC(C)=O + isopropyl radical, C[CH]C	3.199
C-H	CC(=O)N[CH]C=CCC(C)C + hydrogen atom, [H]	3.472
C-N	CC([NH])=O + [CH2]C=CCC(C)C	3.499
C-H	CC(=O)NCC=C[CH]C(C)C + hydrogen atom, [H]	3.728
C-C	methyl radical, [CH3] + CC(C)CC=CCN[C]=O	3.811
C-C	C[CH]CC=CCNC(C)=O + methyl radical, [CH3]	3.857
C-C	[CH2]NC(C)=O + [CH]=CCC(C)C	4.099
C-N	acetyl radical, C[C]=O + CC(C)CC=CC[NH]	4.192
C-H	C[C](C)CC=CCNC(C)=O + hydrogen atom, [H]	4.221
C-H	[CH2]C(=O)NCC=CCC(C)C + hydrogen atom, [H]	4.322
C-C	[CH]=CCNC(C)=O + [CH2]C(C)C	4.396
C-H	[CH2]C(C)CC=CCNC(C)=O + hydrogen atom, [H]	4.415
N-H	CC(=O)[N]CC=CCC(C)C + hydrogen atom, [H]	4.679
C-H	CC(=O)NCC=[C]CC(C)C + hydrogen atom, [H]	4.686
C-H	CC(=O)NC[C]=CCC(C)C + hydrogen atom, [H]	4.753